**Reaction energies (computed, gas phase, 298.15 K, machine-learned potential, ±0.02 eV)**

| reaction | type | ΔH (eV) | ΔG (eV) |
| --- | --- | --- | --- |
| CC(=O)CCC(O)=S + NO → CC(CCC(O)=S)=NO + O | oxime formation | -0.374 | -0.326 |
| CC(=O)CCC(O)=S + C → CCCC(C)=O + OC=S | exchange of groups with methane | 0.459 | 0.358 |
| CC(=O)CCC(O)=S + CN → CN=C(C)CCC(O)=S + O | imine formation with methylamine | -0.055 | 0.020 |
| CC(=O)CCC(O)=S + C#N → CC(O)(C#N)CCC(O)=S | addition of hydrogen cyanide to the carbonyl group | -0.356 | 0.181 |
| CC(=O)CCC(O)=S + ClCl → CC(=O)C(Cl)CC(O)=S + Cl | chlorination of a saturated carbon | -1.091 | -1.075 |
| CC(=O)CCC(O)=S + [H][H] → CC(O)CCC(O)=S | hydrogenation of the C=O bond | -0.574 | -0.162 |
| CC(=O)CCC(O)=S + C → CC=O + CCCC(O)=S | exchange of groups with methane | 0.489 | 0.394 |
| CC(=O)CCC(O)=S + ClCl → CC(=O)CC(Cl)C(O)=S + Cl | chlorination of a saturated carbon | -1.113 | -1.088 |
| CC#CC(C)=S + C → C#CC + CC(C)=S | exchange of groups with methane | 0.241 | 0.243 |
| CC#CC(C)=S + [H][H] → CC=CC(C)=S | hydrogenation of the C#C bond to C=C | -1.837 | -1.399 |
| CC#CC(C)=S + C → CC#CC + CC=S | exchange of groups with methane | 0.308 | 0.272 |
| CC#CC(C)=S + ClCl → CC(=S)C#CCCl + Cl | chlorination of a saturated carbon | -1.013 | -0.979 |
| CC#CC(C)=S + ClCl → CC#CC(=S)CCl + Cl | chlorination of a saturated carbon | -1.085 | -1.066 |
| c1cc2cnoc2nn1 + ClCl → Clc1cc2cnoc2nn1 + Cl | chlorination of the aromatic ring | -1.188 | -1.168 |
| c1cc2cnoc2nn1 + ClCl → Clc1cnnc2oncc12 + Cl | chlorination of the aromatic ring | -1.206 | -1.187 |
| c1cc2cnoc2nn1 + O[N+](=O)[O-] → O=[N+]([O-])c1noc2nnccc12 + O | nitration of the aromatic ring with nitric acid | -0.856 | -0.804 |
| c1cc2cnoc2nn1 + O[N+](=O)[O-] → O=[N+]([O-])c1cc2cnoc2nn1 + O | nitration of the aromatic ring with nitric acid | -1.044 | -0.989 |
| OCCC=CB(O)O + Cl → OCCC(Cl)CB(O)O | addition of hydrogen chloride to the C=C bond | -0.609 | -0.123 |
| OCCC=CB(O)O + C=CC=C → OCCC1CC=CCC1B(O)O | Diels-Alder reaction with 1,3-butadiene | -1.571 | -0.886 |
| OCCC=CB(O)O + Cl → OCCCC(Cl)B(O)O | addition of hydrogen chloride to the C=C bond | -0.541 | -0.062 |
| OCCC=CB(O)O + Br → OCCC(Br)CB(O)O | addition of hydrogen bromide to the C=C bond | -0.682 | -0.215 |
| OCCC=CB(O)O + ClCl → OB(O)C=CCC(O)Cl + Cl | chlorination of a saturated carbon | -1.447 | -1.427 |
| OCCC=CB(O)O + BrBr → OCCC(Br)C(Br)B(O)O | addition of bromine to the C=C bond | -1.134 | -0.626 |
| OCCC=CB(O)O + O → OCCC(O)CB(O)O | addition of water to the C=C bond | -0.455 | 0.040 |
| OCCC=CB(O)O + C → CC=CB(O)O + CCO | exchange of groups with methane | 0.137 | 0.036 |
| CSC(=O)CC(C)C + C → CC + CCCC(=O)SC | exchange of groups with methane | 0.198 | 0.154 |
| CSC(=O)CC(C)C + ClCl → CC(C)CC(=O)SCCl + Cl | chlorination of a saturated carbon | -1.057 | -0.999 |
| CSC(=O)CC(C)C + OO → CC(C)CC(=O)S(C)=O + O | oxidation of the sulfur atom with hydrogen peroxide | -1.778 | -1.713 |
| CSC(=O)CC(C)C + C → CCC(C)C + CSC=O | exchange of groups with methane | 0.471 | 0.385 |
| CSC(=O)CC(C)C + ClCl → CSC(=O)CC(C)(C)Cl + Cl | chlorination of a saturated carbon | -1.378 | -1.327 |
| CCNCOC(C)=O + ClCl → CC(=O)OCNC(C)Cl + Cl | chlorination of a saturated carbon | -1.520 | -1.457 |
| CCNCOC(C)=O + O → CC(=O)O + CCNCO | hydrolysis of the C(=O)-O bond | 0.227 | 0.168 |
| CCNCOC(C)=O + ClCl → CC(=O)OCNCCCl + Cl | chlorination of a saturated carbon | -1.189 | -1.164 |
| CCNCOC(C)=O + C → CC + CNCOC(C)=O | exchange of groups with methane | 0.196 | 0.162 |
| CC(=O)NCC(=O)Br + Cl → CC(=O)NCC(=O)Cl + Br | exchange of bromine for chlorine | 0.045 | 0.043 |
| CC(=O)NCC(=O)Br + C → CC(=O)Br + CNC(C)=O | exchange of groups with methane | 0.121 | -0.013 |
| CC(=O)NCC(=O)Br + ClCl → O=C(Br)CNC(=O)CCl + Cl | chlorination of a saturated carbon | -1.118 | -1.077 |
| CC(=O)NCC(=O)Br + C → CC + O=CNCC(=O)Br | exchange of groups with methane | 0.412 | 0.401 |
| CC(=O)NCC(=O)Br + ClCl → CC(=O)NC(Cl)C(=O)Br + Cl | chlorination of a saturated carbon | -1.114 | -1.088 |
| CC(=O)NCC(=O)Br + O → CC(=O)O + NCC(=O)Br | hydrolysis of the C(=O)-N bond | 0.147 | 0.091 |
| C=C(C)C=C(O)CF + Cl → CC(C)(Cl)C=C(O)CF | addition of hydrogen chloride to the C=C bond | -0.642 | -0.154 |
| C=C(C)C=C(O)CF + C=CC=C → C=C(C)C1CC=CCC1(O)CF | Diels-Alder reaction with 1,3-butadiene | -1.547 | -0.883 |
| C=C(C)C=C(O)CF + Cl → CC(C=C(O)CF)CCl | addition of hydrogen chloride to the C=C bond | -0.479 | -0.009 |
| C=C(C)C=C(O)CF + ClCl → C=C(C)C=C(O)C(F)Cl + Cl | chlorination of a saturated carbon | -1.273 | -1.250 |
| C=C(C)C=C(O)CF + ClCl → C=C(C=C(O)CF)CCl + Cl | chlorination of a saturated carbon | -1.203 | -1.153 |
| C=C(C)C=C(O)CF + BrBr → C=C(C)C(Br)C(O)(Br)CF | addition of bromine to the C=C bond | -1.029 | -0.502 |
| C=C(C)C=C(O)CF + Br → CC(C)(Br)C=C(O)CF | addition of hydrogen bromide to the C=C bond | -0.721 | -0.229 |
| C=C(C)C=C(O)CF + [H][H] → CC(C)C=C(O)CF | hydrogenation of the C=C bond | -1.119 | -0.756 |